Proton affinities of C#Cc1c[nH]c2cc(C(=O)O)ccc12, computed (isolated molecules, 298.15 K, ±0.6 kcal/mol)

{"ion_formed": "C#Cc1c[nH]c2cc(C(O)=[OH+])ccc12", "atom": "O", "proton_affinity_kcal_per_mol": 205.1}